Bond strengths of CN(C=O)COC(F)(F)F, computed (gas phase, 298.15 K, machine-learned potential, ±2 kJ/mol)

bond: radicals formed; bond dissociation enthalpy (kJ/mol)
C-N: [CH3] + O=C[N]COC(F)(F)F; 401.4
C-N: C[N]COC(F)(F)F + [CH]=O; 397.0
C-N: C[N]C=O + [CH2]OC(F)(F)F; 399.7
C-O: [CH2]N(C)C=O + [O]C(F)(F)F; 388.9
C-O: CN(C=O)C[O] + F[C](F)F; 434.5
C-F: CN(C=O)CO[C](F)F + [F]; 536.4
C-H: [CH2]N(C=O)COC(F)(F)F + [H]; 401.3
C-H: CN([C]=O)COC(F)(F)F + [H]; 396.6
C-H: CN([CH]OC(F)(F)F)C=O + [H]; 407.2